Calculated geometry (gas phase, Å, at the energy minimum)

23
C7H8N6O2
O -1.3338 0.7098 1.5620
C -1.7944 -2.1650 1.6962
N -1.1046 -4.1380 0.7920
N 1.4165 0.8681 -2.1297
H -2.3048 -1.4471 2.3053
N 1.2016 3.0733 -1.3333
H -2.5131 -4.2174 2.2789
N -0.0851 2.8231 0.4383
C 0.1303 1.5491 -0.0501
H 2.1111 1.3507 -2.6843
H 2.7931 -0.3498 -1.2863
C -0.8675 -1.9228 0.7318
H 1.8296 -1.0419 -2.4245
C 0.9368 1.7468 -1.1604
H 0.4613 -0.9030 -0.4840
C -0.5607 0.4637 0.6461
O -0.4373 -3.0648 0.1760
H -0.6611 3.0004 1.2442
H 0.5564 4.7504 -0.1913
C 0.5611 3.6874 -0.3551
N 1.8455 -0.3961 -1.6475
N -0.2905 -0.7973 0.2017
C -1.8904 -3.5795 1.6741
SMILES: NNc1nc[nH]c1C(=O)Nc1ccno1

36
C10H21N3O2
H 1.3904 -1.3499 1.6335
O -2.6657 -0.0221 3.2331
C 0.9338 -1.5717 -0.4842
H -2.0908 0.2541 -0.6400
H -0.3534 4.4934 -0.8736
C -1.3698 -0.1956 1.3205
H 0.7311 3.9935 0.4094
C -0.5751 -1.2834 -0.3962
H -0.5407 0.1276 1.9565
H -1.0304 -1.7441 -1.2744
H 0.7219 -3.5249 0.4666
N 1.2875 3.2149 -1.4466
H -0.6918 -2.3160 1.6184
H -3.4649 -0.5423 3.3309
C 1.4990 -1.0790 -1.8204
H 1.6863 0.1121 0.6929
H 2.5230 -1.4350 -1.9429
H 2.7882 -1.2576 0.5678
C -1.1183 0.1576 -0.1521
N -2.6486 0.2600 1.8177
H 0.5675 1.2477 -0.9365
H 2.1166 3.7843 -1.3640
N -0.3188 1.3152 -0.4666
O -1.7418 2.8050 0.4842
H 2.1544 -3.3592 -0.5476
H 1.5311 0.0063 -1.9076
H 0.5649 -3.5551 -1.2914
H -2.6411 1.2754 1.7595
H 0.9665 3.2991 -2.4011
C 1.7392 -0.9756 0.6709
C 0.2559 3.6629 -0.5136
C 1.1001 -3.0942 -0.4597
H 0.9083 -1.4643 -2.6528
C -1.2597 -1.6811 0.9434
C -0.7076 2.5539 -0.1221
H -2.2471 -2.1120 0.7882
SMILES: CC(C)(C)[C@H]1C[C@H](NO)[C@H]1NC(=O)CN

36
C10H21N3O2
H 0.1401 -3.4720 1.2933
H -3.1817 -1.4825 -2.6974
H -0.8465 0.8861 1.1169
H 1.0713 -1.3965 3.3832
H 1.6959 3.1366 -3.2899
H 1.4273 -3.1480 0.1266
N -0.1403 1.3962 -0.7300
H 0.1250 3.4142 -2.9929
C -2.1513 -0.1328 -0.3024
H 2.4577 -0.8171 -0.0205
H -0.6061 -1.6266 2.9066
H 1.7965 -3.2246 1.8526
C 2.0862 -0.6278 0.9886
C 0.3113 -1.0903 2.6631
N 0.9366 2.9085 -2.6656
N -2.2197 -0.1467 -1.7550
H 1.9282 0.4458 1.1043
O 0.5152 2.8194 0.9231
H -2.0466 -1.6403 1.2689
C 1.0539 -2.9005 1.1219
H 0.1765 -1.2505 -0.7996
H 0.0326 1.1752 -1.6995
H 0.1389 -0.0231 2.8040
H -1.9678 -2.3618 -0.3512
H -2.3533 0.8123 -2.0606
H 1.0983 4.3412 -1.0591
C 0.5026 2.4852 -0.2506
H 2.8592 -0.9312 1.6964
C -0.7797 0.4389 0.1278
C -0.2305 -1.0043 0.1850
H 2.3193 3.0846 -1.1144
H -3.0435 0.3144 0.1413
O -3.4638 -0.7742 -2.1157
C 0.7926 -1.4007 1.2469
C 1.2638 3.2885 -1.2942
C -1.6983 -1.4957 0.2479
SMILES: CC(C)(C)[C@H]1C[C@H](NO)[C@@H]1NC(=O)CN

36
C10H21N3O2
H -2.7699 1.4264 1.6628
H 3.0066 -0.2567 3.8282
H -1.8044 0.0193 2.1161
C 3.2271 0.6533 2.0069
O 2.9315 -0.7653 -2.3006
N 1.5470 -0.7537 -2.6903
H 4.0891 0.0022 1.8653
H -3.5428 -1.0385 -1.0440
H -1.0213 1.4420 1.4168
H -1.3655 2.0194 -1.0345
C -3.3819 -0.6105 -0.0536
H 1.8935 0.8906 3.5460
C -0.9245 -0.6699 -0.3499
H -1.0701 -0.6265 -2.5429
H 3.0351 0.0938 -1.8620
O 2.9550 1.2301 -0.2957
H 1.0703 -0.4790 1.5311
H -1.1679 -2.2931 -1.9212
C 2.4827 0.6590 0.6832
C -2.2513 1.3843 -1.0214
C -0.7484 -1.3048 -1.7537
N 2.4199 0.1451 3.1125
H 3.6123 1.6641 2.1508
H -0.8944 -1.4745 0.3940
H 1.5203 -1.4695 -3.4085
C -2.1106 0.2362 -0.0248
H -3.1019 2.0084 -0.7447
C -1.9132 0.8151 1.3761
H -4.2536 -0.0046 0.1974
C 0.7744 -1.1958 -1.5524
C 0.4978 -0.1038 -0.5011
H 1.1918 -2.0892 -1.0761
N 1.3140 -0.0010 0.6769
H -3.3211 -1.4300 0.6647
H -2.4248 1.0205 -2.0339
H 0.4993 0.8567 -1.0177
SMILES: CC(C)(C)[C@H]1C[C@@H](NO)[C@@H]1NC(=O)CN